Proton affinities, calculated (gas phase, 298.15 K, ±0.5 kcal/mol)

**CN(C)c1ccc(OC2CCNCC2)nc1C(=O)O**

| ion formed | atom | proton affinity (kcal/mol) |
| --- | --- | --- |
| C[NH+](C)c1ccc(OC2CCNCC2)nc1C(=O)O | N | 233.9 |
| CN(C)c1ccc(OC2CCNCC2)[nH+]c1C(=O)O | N | 231.2 |

**O=CC=CC=CCF**

| ion formed | atom | proton affinity (kcal/mol) |
| --- | --- | --- |
| [OH+]=CC=CC=CCF | O | 204.2 |

**N#Cc1cccc(C#N)n1**

| ion formed | atom | proton affinity (kcal/mol) |
| --- | --- | --- |
| N#Cc1cccc(C#N)[nH+]1 | N | 195.6 |
| N#Cc1cccc(C#[NH+])n1 | N | 183.2 |

**CC(=O)c1cccc2cc(C(=O)O)[nH]c12**

| ion formed | atom | proton affinity (kcal/mol) |
| --- | --- | --- |
| CC(=[OH+])c1cccc2cc(C(=O)O)[nH]c12 | O | 208.0 |
| CC(=O)c1cccc2cc(C(O)=[OH+])[nH]c12 | O | 202.4 |

**CCc1ccncc1C(C)=O**

| ion formed | atom | proton affinity (kcal/mol) |
| --- | --- | --- |
| CCc1cc[nH+]cc1C(C)=O | N | 222.9 |
| CCc1ccncc1C(C)=[OH+] | O | 201.6 |